Molecules relaxed and distorted: calculated positions (Å); atoms in the order of the SMILES, hydrogens last

## C=C[C@H](N/C=C/C=O)Oc1ccccc1

54.1 kJ/mol higher:
atom x y z
C1 2.040 0.977 -2.376
C2 1.850 1.529 -1.201
C3 1.172 0.839 -0.074
N4 2.108 0.766 1.033
C5 1.689 0.359 2.263
C6 0.469 0.082 2.692
C7 0.223 -0.207 4.054
O8 -0.846 -0.440 4.572
O9 0.735 -0.456 -0.402
C10 -0.515 -0.627 -0.787
C11 -1.277 0.431 -1.429
C12 -2.587 0.155 -1.779
C13 -3.132 -1.100 -1.618
C14 -2.358 -2.141 -1.106
C15 -1.113 -1.869 -0.658
H16 1.741 -0.006 -2.626
H17 2.524 1.553 -3.216
H18 2.200 2.532 -1.027
H19 0.326 1.427 0.279
H20 3.065 0.647 0.787
H21 2.562 0.257 2.985
H22 -0.462 0.220 2.040
H23 1.154 -0.328 4.719
H24 -0.885 1.416 -1.576
H25 -3.204 0.960 -2.218
H26 -4.171 -1.280 -1.982
H27 -2.806 -3.099 -0.972
H28 -0.500 -2.652 -0.189

Relaxed:
atom x y z
C1 2.044 0.995 -2.410
C2 1.863 1.553 -1.217
C3 1.195 0.855 -0.066
N4 2.114 0.759 1.023
C5 1.707 0.350 2.262
C6 0.441 0.144 2.678
C7 0.226 -0.217 4.067
O8 -0.857 -0.432 4.573
O9 0.752 -0.452 -0.407
C10 -0.542 -0.600 -0.830
C11 -1.293 0.421 -1.404
C12 -2.602 0.160 -1.804
C13 -3.154 -1.103 -1.651
C14 -2.387 -2.121 -1.086
C15 -1.088 -1.874 -0.672
H16 1.697 -0.008 -2.612
H17 2.536 1.536 -3.204
H18 2.203 2.560 -1.010
H19 0.331 1.434 0.277
H20 3.074 0.594 0.778
H21 2.518 0.219 2.970
H22 -0.421 0.213 2.031
H23 1.150 -0.298 4.673
H24 -0.866 1.400 -1.567
H25 -3.184 0.955 -2.249
H26 -4.168 -1.297 -1.967
H27 -2.807 -3.108 -0.957
H28 -0.482 -2.644 -0.218

## C/C(=C/N)CCO

346.7 kJ/mol higher:
atom x y z
C1 -1.867 -0.770 -0.290
C2 -0.466 -0.525 -0.321
C3 0.302 -1.395 0.437
N4 1.622 -1.403 0.467
C5 0.293 0.588 -0.931
C6 0.321 1.784 -0.051
O7 0.907 1.544 1.182
H8 -2.505 0.272 -0.040
H9 -2.230 -1.380 0.216
H10 -2.155 -0.847 -1.501
H11 -0.162 -2.391 0.952
H12 2.144 -0.616 0.540
H13 2.043 -2.035 1.292
H14 1.295 0.377 -1.203
H15 -0.278 0.858 -1.909
H16 -0.604 2.201 0.206
H17 0.810 2.685 -0.478
H18 0.527 0.864 1.580

Relaxed:
atom x y z
C1 -1.896 -0.652 -0.424
C2 -0.406 -0.538 -0.288
C3 0.300 -1.460 0.383
N4 1.692 -1.478 0.528
C5 0.260 0.647 -0.935
C6 0.311 1.854 -0.006
O7 1.014 1.561 1.193
H8 -2.403 0.232 -0.029
H9 -2.277 -1.522 0.109
H10 -2.187 -0.740 -1.473
H11 -0.207 -2.320 0.804
H12 2.117 -0.566 0.563
H13 2.010 -2.049 1.291
H14 1.277 0.393 -1.240
H15 -0.287 0.925 -1.839
H16 -0.702 2.199 0.223
H17 0.847 2.676 -0.476
H18 0.538 0.840 1.617

## OC[C@H]1C[C@H]1/C=C\c1ccc(Cl)cc1

Relaxed:
atom x y z
O1 -0.549 -2.522 1.370
C2 0.719 -2.925 0.875
C3 1.683 -1.777 0.782
C4 2.675 -1.716 -0.339
C5 1.507 -0.766 -0.337
C6 0.421 -0.935 -1.325
C7 -0.640 -0.125 -1.483
C8 -0.986 1.059 -0.683
C9 -1.669 2.113 -1.299
C10 -2.023 3.256 -0.596
C11 -1.705 3.342 0.753
Cl12 -2.142 4.761 1.642
C13 -1.053 2.302 1.400
C14 -0.697 1.167 0.682
H15 -0.937 -1.939 0.711
H16 0.616 -3.406 -0.103
H17 1.087 -3.675 1.573
H18 1.988 -1.362 1.734
H19 3.657 -1.316 -0.140
H20 2.647 -2.518 -1.064
H21 1.720 0.257 -0.062
H22 0.508 -1.772 -2.008
H23 -1.310 -0.337 -2.307
H24 -1.919 2.040 -2.349
H25 -2.541 4.069 -1.081
H26 -0.836 2.376 2.456
H27 -0.217 0.350 1.201

211.3 kJ/mol higher:
atom x y z
O1 -0.524 -2.539 1.300
C2 0.693 -2.840 0.923
C3 1.697 -1.757 0.817
C4 2.749 -1.801 -0.298
C5 1.533 -0.751 -0.396
C6 0.397 -0.948 -1.397
C7 -0.618 -0.128 -1.505
C8 -0.958 1.050 -0.665
C9 -1.658 2.086 -1.344
C10 -2.090 3.304 -0.621
C11 -1.635 3.315 0.737
Cl12 -2.126 4.763 1.591
C13 -1.052 2.275 1.422
C14 -0.752 1.157 0.771
H15 -0.948 -1.877 0.711
H16 0.601 -3.335 -0.053
H17 1.134 -3.708 1.652
H18 2.002 -1.356 1.763
H19 3.598 -1.344 -0.188
H20 2.654 -2.530 -1.129
H21 1.643 0.312 -0.138
H22 0.510 -1.766 -1.986
H23 -1.322 -0.371 -2.330
H24 -1.900 2.085 -2.335
H25 -2.548 4.038 -1.079
H26 -0.839 2.381 2.471
H27 -0.258 0.346 1.241

## O=C(CCl)SC[SiH3]

63.6 kJ/mol higher:
atom x y z
O1 0.521 1.547 -0.508
C2 -0.436 1.186 0.184
C3 -1.673 2.072 0.250
Cl4 -2.795 1.434 -1.025
S5 -0.375 -0.215 1.266
C6 1.117 -0.848 0.781
Si7 0.981 -1.872 -0.842
H8 -1.512 3.024 0.030
H9 -2.119 1.956 1.276
H10 1.897 -0.086 0.652
H11 1.449 -1.543 1.624
H12 0.123 -3.049 -0.505
H13 0.482 -1.076 -1.883
H14 2.387 -2.424 -1.254

Relaxed:
atom x y z
O1 0.510 1.515 -0.533
C2 -0.408 1.213 0.189
C3 -1.690 2.017 0.264
Cl4 -2.830 1.402 -0.955
S5 -0.407 -0.190 1.254
C6 1.174 -0.912 0.768
Si7 1.012 -1.892 -0.829
H8 -1.473 3.053 0.029
H9 -2.166 1.926 1.235
H10 1.897 -0.102 0.677
H11 1.474 -1.557 1.593
H12 0.149 -3.059 -0.566
H13 0.409 -1.055 -1.876
H14 2.348 -2.358 -1.251

## NC(=O)C[C@H](F)C1CC1

Relaxed:
atom x y z
N1 0.827 -2.307 -1.801
C2 1.033 -0.986 -2.030
O3 1.910 -0.575 -2.768
C4 0.080 -0.039 -1.322
C5 -0.121 -0.298 0.157
F6 -0.836 -1.505 0.305
C7 -0.877 0.791 0.837
C8 -0.781 0.916 2.327
C9 -0.087 1.915 1.447
H10 0.139 -2.617 -1.142
H11 1.449 -2.962 -2.237
H12 0.482 0.962 -1.456
H13 -0.895 -0.081 -1.814
H14 0.837 -0.456 0.660
H15 -1.822 1.045 0.375
H16 -0.171 0.191 2.845
H17 -1.662 1.235 2.861
H18 -0.497 2.910 1.379
H19 0.990 1.862 1.377

58.6 kJ/mol higher:
atom x y z
N1 0.827 -2.307 -1.801
C2 1.033 -0.986 -2.030
O3 1.910 -0.575 -2.768
C4 0.080 -0.039 -1.322
C5 -0.006 -0.317 0.218
F6 -0.836 -1.505 0.305
C7 -0.877 0.791 0.837
C8 -0.781 0.916 2.327
C9 -0.087 1.915 1.447
H10 0.139 -2.617 -1.142
H11 1.449 -2.962 -2.237
H12 0.482 0.962 -1.456
H13 -0.895 -0.081 -1.814
H14 0.837 -0.456 0.660
H15 -1.822 1.045 0.375
H16 -0.171 0.191 2.845
H17 -1.662 1.235 2.861
H18 -0.497 2.910 1.379
H19 0.990 1.862 1.377

## OB(O)C#CC[SiH3]

Relaxed:
atom x y z
O1 1.743 -1.862 -2.363
B2 1.779 -1.394 -1.090
O3 2.963 -1.436 -0.411
C4 0.502 -0.839 -0.452
C5 -0.504 -0.422 0.082
C6 -1.691 0.141 0.700
Si7 -1.498 2.001 0.937
H8 2.604 -2.182 -2.641
H9 2.890 -1.081 0.475
H10 -1.870 -0.320 1.673
H11 -2.569 -0.053 0.082
H12 -1.282 2.646 -0.370
H13 -2.723 2.538 1.560
H14 -0.345 2.262 1.817

52.0 kJ/mol higher:
atom x y z
O1 1.743 -1.862 -2.363
B2 1.779 -1.394 -1.090
O3 2.954 -1.393 -0.305
C4 0.502 -0.839 -0.452
C5 -0.504 -0.422 0.082
C6 -1.691 0.141 0.700
Si7 -1.498 2.001 0.937
H8 2.604 -2.182 -2.641
H9 2.890 -1.081 0.475
H10 -1.870 -0.320 1.673
H11 -2.569 -0.053 0.082
H12 -1.282 2.646 -0.370
H13 -2.723 2.538 1.560
H14 -0.345 2.262 1.817

## COC(=O)OC[S@](C)=O

839.5 kJ/mol higher:
atom x y z
C1 1.063 2.474 1.862
O2 0.274 2.017 0.737
C3 -0.101 0.861 0.885
O4 0.008 0.310 1.852
O5 -0.595 0.135 -0.349
C6 -1.027 -0.874 -0.077
S7 0.314 -2.058 -0.424
C8 0.310 -1.532 -2.380
O9 -0.654 -3.469 -0.463
H10 0.360 2.699 2.691
H11 1.985 2.026 2.119
H12 1.161 3.736 1.226
H13 -1.563 -1.275 0.999
H14 -1.902 -0.976 -0.987
H15 0.658 -0.524 -2.446
H16 0.943 -2.049 -2.659
H17 -0.579 -1.934 -2.821

Relaxed:
atom x y z
C1 0.966 2.713 1.783
O2 0.330 2.077 0.667
C3 -0.097 0.849 0.924
O4 0.002 0.257 1.962
O5 -0.675 0.380 -0.198
C6 -1.161 -0.947 -0.112
S7 0.124 -2.154 -0.574
C8 0.272 -1.598 -2.273
O9 -0.589 -3.452 -0.600
H10 0.279 2.774 2.623
H11 1.850 2.154 2.079
H12 1.235 3.701 1.433
H13 -1.470 -1.201 0.899
H14 -1.981 -1.048 -0.819
H15 0.561 -0.548 -2.284
H16 1.040 -2.206 -2.744
H17 -0.686 -1.752 -2.766

## C[C@H](CCN)C(=O)OO

50.4 kJ/mol higher:
atom x y z
C1 0.190 1.916 -0.478
C2 -0.529 0.600 -0.734
C3 -1.271 0.062 0.496
C4 -0.394 -0.080 1.731
N5 0.801 -0.858 1.419
C6 0.436 -0.394 -1.331
O7 1.507 -0.154 -1.832
O8 -0.082 -1.643 -1.342
O9 0.841 -2.557 -1.963
H10 -0.503 2.636 -0.047
H11 0.589 2.326 -1.403
H12 1.023 1.772 0.207
H13 -1.279 0.753 -1.516
H14 -1.724 -0.899 0.255
H15 -2.252 0.885 0.772
H16 -0.998 -0.503 2.541
H17 -0.067 0.906 2.063
H18 0.559 -1.815 1.195
H19 1.430 -0.885 2.208
H20 1.559 -1.929 -2.195

Relaxed:
atom x y z
C1 0.190 1.916 -0.478
C2 -0.529 0.600 -0.734
C3 -1.271 0.062 0.496
C4 -0.394 -0.080 1.731
N5 0.801 -0.858 1.419
C6 0.436 -0.394 -1.331
O7 1.507 -0.154 -1.832
O8 -0.082 -1.643 -1.342
O9 0.841 -2.557 -1.963
H10 -0.503 2.636 -0.047
H11 0.589 2.326 -1.403
H12 1.023 1.772 0.207
H13 -1.279 0.753 -1.516
H14 -1.724 -0.899 0.255
H15 -2.088 0.748 0.726
H16 -0.998 -0.503 2.541
H17 -0.067 0.906 2.063
H18 0.559 -1.815 1.195
H19 1.430 -0.885 2.208
H20 1.559 -1.929 -2.195